# Conformers (computed, gas phase, atoms numbered as in the SMILES, hydrogens last, from a machine-learned potential, ±0.4 kJ/mol)

## COC(=O)CSCP(C)C

conformer	shape	energy above the lowest (kJ/mol)
1	C1-O2-C3-O4 -1°; O2-C3-C5-S6 143°; C3-C5-S6-C7 73°; C5-S6-C7-P8 66°; S6-C7-P8-C9 77°	0.0
2	C1-O2-C3-O4 5°; O2-C3-C5-S6 81°; C3-C5-S6-C7 52°; C5-S6-C7-P8 -94°; S6-C7-P8-C9 -176°	0.2
3	C1-O2-C3-O4 -3°; O2-C3-C5-S6 -94°; C3-C5-S6-C7 -73°; C5-S6-C7-P8 163°; S6-C7-P8-C9 -59°	0.2
4	C1-O2-C3-O4 2°; O2-C3-C5-S6 93°; C3-C5-S6-C7 69°; C5-S6-C7-P8 171°; S6-C7-P8-C9 -78°	2.8
5	C1-O2-C3-O4 -1°; O2-C3-C5-S6 174°; C3-C5-S6-C7 68°; C5-S6-C7-P8 -178°; S6-C7-P8-C9 -51°	4.6

## COC(=O)CSCSC

conformer	shape	energy above the lowest (kJ/mol)
1	C1-O2-C3-O4 2°; O2-C3-C5-S6 98°; C3-C5-S6-C7 73°; C5-S6-C7-S8 65°; S6-C7-S8-C9 66°	0.0
2	C1-O2-C3-O4 2°; O2-C3-C5-S6 -163°; C3-C5-S6-C7 -70°; C5-S6-C7-S8 -58°; S6-C7-S8-C9 -64°	2.5
3	C1-O2-C3-O4 -2°; O2-C3-C5-S6 -96°; C3-C5-S6-C7 -70°; C5-S6-C7-S8 -62°; S6-C7-S8-C9 132°	5.7
4	C1-O2-C3-O4 5°; O2-C3-C5-S6 77°; C3-C5-S6-C7 52°; C5-S6-C7-S8 -87°; S6-C7-S8-C9 -66°	7.2

## COC(=O)CSCc1ccc(N)cc1

conformer	shape	energy above the lowest (kJ/mol)
1	C1-O2-C3-O4 2°; O2-C3-C5-S6 95°; C3-C5-S6-C7 72°; C5-S6-C7-C8 61°; S6-C7-C8-C9 -108°	0.0
2	C1-O2-C3-O4 -3°; O2-C3-C5-S6 -95°; C3-C5-S6-C7 -72°; C5-S6-C7-C8 -60°; S6-C7-C8-C9 108°	0.2
3	C1-O2-C3-O4 1°; O2-C3-C5-S6 -170°; C3-C5-S6-C7 -64°; C5-S6-C7-C8 -47°; S6-C7-C8-C9 110°	4.6
4	C1-O2-C3-O4 5°; O2-C3-C5-S6 61°; C3-C5-S6-C7 59°; C5-S6-C7-C8 -78°; S6-C7-C8-C9 125°	7.1
5	C1-O2-C3-O4 2°; O2-C3-C5-S6 132°; C3-C5-S6-C7 -83°; C5-S6-C7-C8 56°; S6-C7-C8-C9 55°	7.2

## COC(=O)CSCc1ccc([N+](=O)[O-])cc1

conformer	shape	energy above the lowest (kJ/mol)
1	C1-O2-C3-O4 -2°; O2-C3-C5-S6 -96°; C3-C5-S6-C7 -70°; C5-S6-C7-C8 -62°; S6-C7-C8-C9 -72°	0.0
2	C1-O2-C3-O4 4°; O2-C3-C5-S6 71°; C3-C5-S6-C7 54°; C5-S6-C7-C8 -83°; S6-C7-C8-C9 133°	7.2
3	C1-O2-C3-O4 -2°; O2-C3-C5-S6 -96°; C3-C5-S6-C7 -72°; C5-S6-C7-C8 175°; S6-C7-C8-C9 85°	10.0

## COCCSCC#N

conformer	shape	energy above the lowest (kJ/mol)
1	C1-O2-C3-C4 -179°; O2-C3-C4-S5 -66°; C3-C4-S5-C6 79°; C4-S5-C6-C7 58°	0.0
2	C1-O2-C3-C4 -85°; O2-C3-C4-S5 -71°; C3-C4-S5-C6 68°; C4-S5-C6-C7 52°	2.0
3	C1-O2-C3-C4 180°; O2-C3-C4-S5 179°; C3-C4-S5-C6 75°; C4-S5-C6-C7 59°	7.4
4	C1-O2-C3-C4 65°; O2-C3-C4-S5 43°; C3-C4-S5-C6 47°; C4-S5-C6-C7 56°	7.6
5	C1-O2-C3-C4 -178°; O2-C3-C4-S5 -54°; C3-C4-S5-C6 -51°; C4-S5-C6-C7 -54°	8.3

## COCCSCCF

conformer	shape	energy above the lowest (kJ/mol)
1	C1-O2-C3-C4 179°; O2-C3-C4-S5 -73°; C3-C4-S5-C6 72°; C4-S5-C6-C7 -103°; S5-C6-C7-F8 -178°	0.0
2	C1-O2-C3-C4 177°; O2-C3-C4-S5 -68°; C3-C4-S5-C6 84°; C4-S5-C6-C7 84°; S5-C6-C7-F8 -68°	0.8
3	C1-O2-C3-C4 -76°; O2-C3-C4-S5 -69°; C3-C4-S5-C6 76°; C4-S5-C6-C7 79°; S5-C6-C7-F8 -69°	3.3
4	C1-O2-C3-C4 -178°; O2-C3-C4-S5 -73°; C3-C4-S5-C6 69°; C4-S5-C6-C7 57°; S5-C6-C7-F8 60°	3.9
5	C1-O2-C3-C4 -175°; O2-C3-C4-S5 -175°; C3-C4-S5-C6 -66°; C4-S5-C6-C7 -68°; S5-C6-C7-F8 74°	4.2